**Computed enthalpies of isomers (gas phase, 298.15 K)**

**C8H10O2 (±1.9 kJ/mol)**

| isomer | ΔH relative to the lowest isomer listed (kJ/mol) |
| --- | --- |
| OC[C@H](O)c1ccccc1 | 0 |
| Cc1cccc(OCO)c1 | 7 |
| O=CCC(=O)/C=C/C1CC1 | 158 |
| C#CC[C@H]1C[C@@H]1CC(=O)O | 171 |
| COC(=O)C#CCC1CC1 | 230 |
| C=CO[C@H](C#CC)/C=C\O | 300 |

**C13H13NO (±3 kJ/mol)**

| isomer | ΔH relative to the lowest isomer listed (kJ/mol) |
| --- | --- |
| Cc1ccc(/C=N/Cc2ccco2)cc1 | 0 |
| C(=N\CCc1ccccc1)/c1ccco1 | 6 |
| C=C[C@H](C)O/C=C\c1ccc(C#N)cc1 | 44 |
| N#Cc1ccc(CO/C=C/C2CC2)cc1 | 100 |
| C#CC[C@H](C=C)O/C=C\c1ccncc1 | 223 |
| C#CC/C=C/O[C@H](C=C)c1ccncc1 | 244 |

**C16H26O3S (±1.3 kJ/mol)**

| isomer | ΔH relative to the lowest isomer listed (kJ/mol) |
| --- | --- |
| CC[C@H]1CCCC[C@@H]1O[C@]12C[C@H]1[C@@H](OC(C)=O)CCS2 | 0 |
| CC[C@H]1CCCC[C@H]1O[C@]12C[C@H]1[C@H](OC(C)=O)CCS2 | 5 |
| CC[C@H]1CCCC[C@H]1O[C@@]12C[C@H]1[C@H](OC(C)=O)CCS2 | 93 |
| CC[C@H]1CCCC[C@H]1O[C@@]12C[C@H]1[C@@H](OC(C)=O)CCS2 | 111 |